## Computed reaction thermochemistry (isolated molecules, 298.15 K, ±3 kJ/mol)

reaction                                                               ΔH (kJ/mol)  Gibbs energy of reaction (kJ/mol)
O=[N+]([O-])C[N+](=O)[O-] + 3 [H][H] = NC[N+](=O)[O-] + 2 O            -504.2       -491.3
O=[N+]([O-])C[N+](=O)[O-] + ClCl = O=[N+]([O-])C(Cl)[N+](=O)[O-] + Cl  -96.0        -94.1
C=CC=C(C)C(=O)C#N + C=CC=C = C=CC1CC=CCC1(C)C(=O)C#N                   -132.6       -67.2
C=CC=C(C)C(=O)C#N + O = C=CC=C(C)C(O)(O)C#N                            0.4          50.2
C=CC=C(C)C(=O)C#N + BrBr = CC(=CC(Br)CBr)C(=O)C#N                      -87.5        -40.5
C=CC=C(C)C(=O)C#N + [H][H] = C=CCC(C)C(=O)C#N                          -83.5        -46.6
C=CC=C(C)C(=O)C#N + Cl = C=CC(Cl)C(C)C(=O)C#N                          -17.9        27.5
C=CC=C(C)C(=O)C#N + C#N = C=CC=C(C)C(O)(C#N)C#N                        -8.1         38.9
C=CC=C(C)C(=O)C#N + CO = C=CC=C(C)C(O)(C#N)OC                          -20.8        32.9
C=CC=C(C)C(=O)C#N + [H][H] = C=CC=C(C)C(O)C#N                          -57.2        -20.8
c1nsc2c1CC2 + O[N+](=O)[O-] = O=[N+]([O-])c1nsc2c1CC2 + O              -109.3       -104.5
c1nsc2c1CC2 + ClCl = ClC1Cc2cnsc21 + Cl                                -119.0       -117.4
c1nsc2c1CC2 + ClCl = ClC1Cc2sncc21 + Cl                                -121.6       -120.0
c1nsc2c1CC2 + ClCl = Clc1nsc2c1CC2 + Cl                                -120.2       -118.5
O=Cc1ccc(F)o1 + OO = O=C(O)c1ccc(F)o1 + O                              -358.8       -353.3
O=Cc1ccc(F)o1 + O[N+](=O)[O-] = O=Cc1cc([N+](=O)[O-])c(F)o1 + O        -90.9        -86.2
O=Cc1ccc(F)o1 + O = OC(O)c1ccc(F)o1                                    -12.3        33.7
O=Cc1ccc(F)o1 + CN = CN=Cc1ccc(F)o1 + O                                -22.9        -18.2
O=Cc1ccc(F)o1 + NO = ON=Cc1ccc(F)o1 + O                                -57.3        -50.5
O=Cc1ccc(F)o1 + CO = COC(O)c1ccc(F)o1                                  -30.4        21.2
O=Cc1ccc(F)o1 + ClCl = O=Cc1oc(F)cc1Cl + Cl                            -103.6       -101.7
O=Cc1ccc(F)o1 + C = C=O + Cc1ccc(F)o1                                  42.4         36.0
OB(O)C(O)S + ClCl = OB(O)C(O)(S)Cl + Cl                                -122.6       -119.1
OB(O)C(O)S = O=C(S)B(O)O + [H][H]                                      48.4         13.5
CS(=O)(=O)C=CCCO + Br = CS(=O)(=O)CC(Br)CCO                            -71.4        -21.8
CS(=O)(=O)C=CCCO + O = CS(=O)(=O)CC(O)CCO                              -61.6        -11.8
CS(=O)(=O)C=CCCO + Br = CS(=O)(=O)C(Br)CCCO                            -68.6        -17.7
CS(=O)(=O)C=CCCO + [H][H] = CS(=O)(=O)CCCCO                            -134.1       -92.2
CS(=O)(=O)C=CCCO + Cl = CS(=O)(=O)CC(Cl)CCO                            -73.1        -22.4
CS(=O)(=O)C=CCCO = C=CC=CS(C)(=O)=O + O                                23.5         -22.9
CS(=O)(=O)C=CCCO + O = CS(=O)(=O)C(O)CCCO                              -52.2        4.2
CS(=O)(=O)C=CCCO + ClCl = O=S(=O)(C=CCCO)CCl + Cl                      -94.1        -91.3
CCC(=O)NCOC + C = CC + COCNC(C)=O                                      11.5         6.4
CCC(=O)NCOC + O = CCC(=O)O + COCN                                      15.3         9.7
CCC(=O)NCOC + ClCl = CCC(=O)NCOCCl + Cl                                -126.9       -122.4
CCC(=O)NCOC + ClCl = COCNC(=O)C(C)Cl + Cl                              -124.6       -119.6
O=C(C=CCO)C(F)F + O = O=C(C(F)F)C(O)CCO                                -46.3        5.7
O=C(C=CCO)C(F)F + NO = OCC=CC(=NO)C(F)F + O                            -53.5        -46.4
O=C(C=CCO)C(F)F = O=CC=CC(=O)C(F)F + [H][H]                            74.4         37.7
O=C(C=CCO)C(F)F + Br = O=C(C(F)F)C(Br)CCO                              -55.5        -8.7
O=C(C=CCO)C(F)F + O = OCC=CC(O)(O)C(F)F                                -28.7        20.7
O=C(C=CCO)C(F)F + Br = O=C(CC(Br)CO)C(F)F                              -69.0        -21.5
O=C(C=CCO)C(F)F + BrBr = O=C(C(F)F)C(Br)C(Br)CO                        -98.2        -46.4
O=C(C=CCO)C(F)F + [H][H] = OCC=CC(O)C(F)F                              -77.5        -39.6
C#CC(=O)C1CC1 + ClCl = C#CC(=O)C1CC1Cl + Cl                            -113.0       -110.8
C#CC(=O)C1CC1 + [H][H] = C=CC(=O)C1CC1                                 -187.3       -149.6
C#CC(=O)C1CC1 + C#N = C#CC(O)(C#N)C1CC1                                -22.0        25.2
C#CC(=O)C1CC1 + [H][H] = C#CC(=O)C(C)C                                 -147.9       -115.0
C#CC(=O)C1CC1 + NO = C#CC(=NO)C1CC1 + O                                -42.6        -36.2
C#CC(=O)C1CC1 + O = C#CC(O)(O)C1CC1                                    -6.0         42.9
C#CC(=O)C1CC1 + CO = C#CC(O)(OC)C1CC1                                  -24.4        30.3
C#CC(=O)C1CC1 + ClCl = C#CC(=O)C1(Cl)CC1 + Cl                          -108.9       -105.2
CSC(=O)CCC#N + C = C#N + CCCC(=O)SC                                    36.7         36.5
CSC(=O)CCC#N + OO = CS(=O)C(=O)CCC#N + O                               -170.1       -162.1
CSC(=O)CCC#N + ClCl = CSC(=O)CC(Cl)C#N + Cl                            -97.3        -93.2
CSC(=O)CCC#N + O = CSC(=O)CCC(N)=O                                     -79.2        -28.3
CSC(=O)CCC#N + C = CCCC#N + CSC=O                                      35.4         28.6
CSC(=O)CCC#N + ClCl = CSC(=O)C(Cl)CC#N + Cl                            -104.1       -100.1
Nc1cncc(Cl)c1 + ClCl = Nc1cnc(Cl)c(Cl)c1 + Cl                          -118.6       -116.4
Nc1cncc(Cl)c1 + O[N+](=O)[O-] = Nc1cc(Cl)cnc1[N+](=O)[O-] + O          -126.0       -119.9
Nc1cncc(Cl)c1 + O[N+](=O)[O-] = Nc1cncc(Cl)c1[N+](=O)[O-] + O          -98.0        -90.9
Nc1cncc(Cl)c1 + ClCl = Nc1cc(Cl)cnc1Cl + Cl                            -133.2       -130.4
COB(O)c1nnno1 + ClCl = OB(OCCl)c1nnno1 + Cl                            -135.6       -131.4